A relaxed molecule, computed positions (Å). Atoms in the order of the SMILES, hydrogens last

atom x y z
C1 -3.727 -0.329 -0.864
C2 -2.846 0.453 -1.117
C3 -1.770 1.396 -1.413
C4 -0.532 1.215 -0.577
C5 -0.392 0.311 0.388
C6 0.854 0.148 1.200
O7 1.818 1.104 0.827
C8 1.404 -1.254 1.030
C9 2.355 -1.563 -0.028
O10 2.795 -1.384 1.333
H11 -4.512 -1.011 -0.651
H12 -2.146 2.413 -1.281
H13 -1.505 1.311 -2.469
H14 0.286 1.890 -0.790
H15 -1.206 -0.365 0.624
H16 0.599 0.269 2.261
H17 2.652 0.799 1.201
H18 0.782 -2.051 1.424
H19 2.435 -2.577 -0.393
H20 2.656 -0.774 -0.704

Bonds of each atom but hydrogen, with their lengths:
C1: C2 1.205, H11 1.061
C2: C1 1.205, C3 1.461
C3: C2 1.461, C4 1.505, H12 1.092, H13 1.092
C4: C3 1.505, C5 1.330, H14 1.082
C5: C4 1.330, C6 1.496, H15 1.084
C6: C5 1.496, O7 1.408, C8 1.516, H16 1.098
O7: C6 1.408, H17 0.964
C8: C6 1.516, C9 1.456, O10 1.430, H18 1.085
C9: C8 1.456, O10 1.442, H19 1.081, H20 1.082
O10: C8 1.430, C9 1.442

Double bond: C4=C5
Triple bond: C1#C2

SMILES: C#CC/C=C/[C@H](O)[C@H]1CO1